Bond lengths and angles, calculated (gas phase, atoms numbered as in the SMILES, hydrogens last)

CC(=O)O[C@@H]1CO[C@H](c2ccccc2)C1

bond	length (Å)
C1-C2	1.498
C2=O3	1.205
C2-O4	1.348
O4-C5	1.437
C5-C6	1.512
C6-O7	1.426
O7-C8	1.428
C8-C9	1.515
C9:C10	1.391
C10:C11	1.392
C11:C12	1.390
C12:C13	1.392
C13:C14	1.390
C8-C15	1.533
C15-C5	1.519
C14:C9	1.395

angle	value (degrees)
C1-C2-O3	126.0
C1-C2-O4	110.6
O3-C2-O4	123.4
C2-O4-C5	116.1
O4-C5-C6	106.4
O4-C5-C15	110.9
C6-C5-C15	101.3
C5-C6-O7	106.3
C6-O7-C8	110.3
O7-C8-C9	111.6
O7-C8-C15	105.2
C9-C8-C15	113.1
C8-C9-C10	121.8
C8-C9-C14	119.1

CC(C)(C)[C@@H]1C[C@@H](C2CC2)CO1

bond	length (Å)
C1-C2	1.526
C2-C3	1.528
C2-C4	1.527
C2-C5	1.533
C5-C6	1.542
C6-C7	1.531
C7-C8	1.500
C8-C9	1.502
C9-C10	1.505
C7-C11	1.520
C11-O12	1.416
O12-C5	1.434
C10-C8	1.503

angle	value (degrees)
C1-C2-C3	109.3
C1-C2-C4	110.1
C1-C2-C5	111.1
C3-C2-C4	109.0
C3-C2-C5	108.5
C4-C2-C5	108.8
C2-C5-C6	116.2
C2-C5-O12	109.0
C6-C5-O12	106.0
C5-C6-C7	104.3
C6-C7-C8	114.7
C6-C7-C11	100.6
C8-C7-C11	114.8
C7-C8-C9	119.4